Calculated tautomers (isolated molecules, 298.15 K, ±0.014 to 0.04 eV):

tautomer A: tautomer B | ΔH (A to B) (eV) | ΔG (A to B) (eV) | B at equilibrium (%)
Cc1cccc(C(=O)NC[N+](=O)[O-])c1: Cc1cccc(C(=O)NC=[N+]([O-])O)c1 | 0.422 | 0.408 | <1
Cc1cccc(C(=O)NC[N+](=O)[O-])c1: Cc1cccc(C(O)=NC[N+](=O)[O-])c1 | 0.558 | 0.584 | <1
Cc1cccc(C(=O)NC[N+](=O)[O-])c1: Cc1cccc(C(O)=NC=[N+]([O-])O)c1 | 0.705 | 0.732 | <1
C=NOC(=O)COC: C=NOC(O)=COC | 0.925 | 0.900 | <1
COC(=O)c1cccnc1C(C)C: COC(O)=c1cccnc1=C(C)C | 1.846 | 1.844 | <1
COC(=O)c1cccnc1C(C)C: COC(=O)C1=CC=CNC1=C(C)C | 1.027 | 1.003 | <1
COC(=O)c1cccnc1C(C)C: COC(=O)C1C=CC=NC1=C(C)C | 1.226 | 1.183 | <1
ONc1ccc[nH]1: ONC1=NC=CC1 | 0.319 | 0.347 | <1
ONc1ccc[nH]1: O=NC1CC=CN1 | 0.926 | 0.948 | <1
O=c1cc(S)[nH]c(=O)[nH]1: O=c1cc(S)[nH]c(O)n1 | 0.761 | 0.762 | <1
O=c1cc(S)[nH]c(=O)[nH]1: O=c1cc(S)nc(O)[nH]1 | 0.320 | 0.341 | <1
O=c1cc(S)[nH]c(=O)[nH]1: O=C1CC(=S)NC(=O)N1 | -0.102 | -0.097 | 98
O=c1cc(S)[nH]c(=O)[nH]1: Oc1cc(=S)nc(O)[nH]1 | 1.030 | 1.057 | <1
CC(C)OC(N(CCl)c1ncon1)S(=O)(=O)Nc1ccnnn1: CC(C)OC(N(CCl)c1ncon1)S(=O)(=O)N=c1ccnn[nH]1 | -0.081 | -0.065 | 93
CC(C)OC(N(CCl)c1ncon1)S(=O)(=O)Nc1ccnnn1: CC(C)OC(N(CCl)c1ncon1)S(=O)(=O)N=c1cc[nH]nn1 | 0.326 | 0.296 | <1
CC(=O)CBCCCl: CC(O)=CBCCCl | 0.066 | 0.094 | 3
CC(=O)CBCCCl: C=C(O)CBCCCl | 0.522 | 0.542 | <1
CCOC1CCN(CCCc2ccccn2)CO1: CCOC1CCN(CCC=C2C=CC=CN2)CO1 | 0.953 | 0.952 | <1
CSc1ccc(S)nc1: CSc1ccc(=S)[nH]c1 | 0.059 | 0.075 | 5
C#CC(SC)n1cc(C(Br)=NO)cn1: C#CC(SC)n1cc(C(Br)N=O)cn1 | 0.843 | 0.808 | <1
C=CC=C(N)C(=O)c1ccncc1: C=CCC(=N)C(=O)c1ccncc1 | 0.279 | 0.275 | <1
CCCNc1cccc(C(N)=O)c1: CCCNc1cccc(C(=N)O)c1 | 0.500 | 0.515 | <1